Vibrations, calculated (isolated molecules, harmonic)

Fc1ccc(/C=C\OCc2ccc(F)cc2)cc1, C15H12F2O:

Frequencies (harmonic, cm-1): 8, 21, 30, 56, 97, 124, 150, 210, 255, 295, 309, 331, 383, 417, 420, 424, 426, 464, 476, 505, 552, 581, 639, 643, 708, 713, 726, 763, 771, 795, 830, 831, 842, 851, 856, 859, 932, 952, 961, 982, 983, 997, 1033, 1034, 1062, 1115, 1117, 1136, 1177, 1181, 1221, 1233, 1258, 1267, 1270, 1306, 1319, 1321, 1332, 1343, 1394, 1435, 1447, 1458, 1505, 1551, 1554, 1632, 1645, 1656, 1661, 1708, 3023, 3099, 3153, 3176, 3181, 3187, 3193, 3210, 3216, 3217, 3218, 3240
Zero-point energy: 608 kJ/mol
Entropy at 298.15 K (vibrations below 60 cm^-1 counted as 60): 518.3 J/(mol K)
Rotational constants (GHz): 0.801, 0.173, 0.157

O=C(CCCCSC1CCSCC1)[C@]1(NO)CSC[C@H]1CO, C15H27NO3S3:

Frequencies (harmonic, cm-1): 7, 16, 24, 32, 46, 54, 65, 80, 88, 110, 118, 130, 134, 140, 167, 191, 205, 230, 243, 256, 266, 273, 299, 321, 336, 359, 387, 403, 416, 421, 441, 468, 490, 514, 528, 550, 571, 589, 680, 689, 715, 740, 755, 763, 769, 780, 793, 799, 802, 866, 869, 883, 899, 908, 919, 952, 977, 1002, 1006, 1026, 1036, 1045, 1054, 1056, 1066, 1069, 1079, 1090, 1094, 1099, 1103, 1119, 1144, 1146, 1151, 1182, 1190, 1207, 1218, 1238, 1257, 1266, 1269, 1275, 1276, 1296, 1305, 1315, 1327, 1330, 1335, 1338, 1344, 1366, 1381, 1381, 1386, 1401, 1410, 1417, 1420, 1465, 1468, 1475, 1476, 1482, 1488, 1491, 1495, 1506, 1512, 1514, 1555, 1750, 3010, 3025, 3032, 3033, 3034, 3035, 3038, 3038, 3038, 3045, 3053, 3063, 3069, 3075, 3078, 3084, 3088, 3092, 3100, 3104, 3107, 3108, 3117, 3142, 3482, 3767, 3780
Zero-point energy: 1097 kJ/mol
Entropy at 298.15 K (vibrations below 60 cm^-1 counted as 60): 706.8 J/(mol K)
Rotational constants (GHz): 0.595, 0.054, 0.053

O=C(O)[C@H]([SiH3])c1ccccc1, C8H10O2Si:

Frequencies (harmonic, cm-1): 30, 45, 93, 136, 144, 161, 251, 322, 343, 411, 502, 553, 571, 577, 627, 648, 680, 711, 717, 766, 830, 857, 881, 924, 934, 958, 960, 969, 988, 1007, 1019, 1053, 1100, 1128, 1154, 1174, 1205, 1217, 1289, 1329, 1362, 1406, 1489, 1532, 1631, 1651, 1803, 2257, 2271, 2279, 3081, 3170, 3185, 3195, 3207, 3219, 3769
Zero-point energy: 417 kJ/mol
Entropy at 298.15 K (vibrations below 60 cm^-1 counted as 60): 433.9 J/(mol K)
Rotational constants (GHz): 1.636, 0.626, 0.576

C#C[C@@]12CCC[C@]1(C(=O)Oc1ccon1)CCC2, C14H15NO3:

Frequencies (harmonic, cm-1): 27, 41, 59, 72, 124, 133, 164, 184, 203, 250, 280, 322, 348, 358, 384, 398, 428, 494, 515, 528, 582, 600, 601, 605, 642, 652, 688, 714, 733, 786, 800, 835, 840, 877, 884, 905, 913, 938, 944, 949, 962, 971, 1003, 1008, 1015, 1034, 1060, 1072, 1093, 1100, 1145, 1162, 1166, 1190, 1216, 1228, 1239, 1279, 1290, 1305, 1312, 1333, 1336, 1350, 1352, 1354, 1375, 1462, 1489, 1491, 1494, 1496, 1502, 1511, 1518, 1622, 1812, 2164, 3040, 3042, 3047, 3055, 3063, 3066, 3105, 3110, 3112, 3117, 3120, 3124, 3275, 3317, 3460
Zero-point energy: 702 kJ/mol
Entropy at 298.15 K (vibrations below 60 cm^-1 counted as 60): 517.6 J/(mol K)
Rotational constants (GHz): 0.901, 0.291, 0.287

C#C[C@@]12CCC[C@@]1(C(=O)Oc1ccon1)CCC2, C14H15NO3:

Frequencies (harmonic, cm-1): 22, 34, 64, 83, 136, 139, 175, 192, 207, 258, 269, 312, 340, 355, 370, 401, 428, 485, 502, 541, 603, 633, 646, 651, 671, 684, 695, 727, 750, 772, 781, 786, 829, 848, 881, 884, 887, 897, 913, 914, 962, 984, 999, 1009, 1029, 1040, 1055, 1073, 1126, 1130, 1144, 1165, 1168, 1191, 1207, 1217, 1249, 1262, 1275, 1288, 1310, 1310, 1323, 1326, 1336, 1342, 1345, 1459, 1483, 1488, 1492, 1497, 1504, 1512, 1518, 1619, 1798, 2158, 3068, 3073, 3075, 3076, 3083, 3085, 3120, 3121, 3128, 3129, 3141, 3142, 3277, 3322, 3460
Zero-point energy: 703 kJ/mol
Entropy at 298.15 K (vibrations below 60 cm^-1 counted as 60): 514.1 J/(mol K)
Rotational constants (GHz): 1.022, 0.282, 0.249

Cc1ccc(C(=O)C(=O)S(C)(=O)=O)cc1, C10H10O4S:

Frequencies (harmonic, cm-1): 18, 24, 33, 44, 100, 114, 139, 163, 187, 232, 243, 262, 304, 338, 354, 388, 408, 421, 468, 485, 541, 615, 643, 684, 701, 736, 788, 795, 834, 855, 863, 977, 979, 985, 1001, 1011, 1038, 1065, 1090, 1137, 1184, 1206, 1243, 1307, 1339, 1345, 1348, 1387, 1419, 1442, 1450, 1465, 1494, 1501, 1550, 1618, 1657, 1715, 1793, 3043, 3059, 3110, 3135, 3162, 3180, 3188, 3191, 3208, 3210
Zero-point energy: 485 kJ/mol
Entropy at 298.15 K (vibrations below 60 cm^-1 counted as 60): 520.3 J/(mol K)
Rotational constants (GHz): 1.414, 0.271, 0.254